One bond to hydrogen stretched or pressed: calculated positions (Å) and forces (eV/Å, ±0.009); atoms in the order of the SMILES, hydrogens last

molecule	bond	relaxed length (Å)	length (Å)	force on H, away from its neighbour (eV/Å)	energy above the relaxed shape (eV)
CC(=O)C/C=C/C=C\C=C/[S@](C)=O	C12–H25	1.087	1.305	-4.003	0.531

CC(=O)C/C=C/C=C\C=C/[S@](C)=O

atom x y z Fx Fy Fz
C1 -5.356 -0.351 1.176 -0.010 -0.027 -0.009
C2 -4.152 -1.000 0.545 0.002 0.013 -0.004
O3 -3.881 -2.166 0.723 0.002 -0.018 0.003
C4 -3.304 -0.106 -0.345 -0.021 -0.002 -0.012
C5 -2.028 -0.743 -0.776 0.002 -0.029 -0.013
C6 -0.822 -0.172 -0.639 -0.007 0.008 0.003
C7 0.396 -0.827 -1.070 0.006 -0.007 -0.005
C8 1.653 -0.345 -0.970 0.036 -0.003 0.002
C9 2.007 0.952 -0.431 0.002 0.033 0.005
C10 3.259 1.397 -0.230 -0.039 -0.014 -0.023
S11 4.719 0.480 -0.643 -0.118 -0.086 0.014
C12 5.237 0.206 1.058 -2.398 -1.980 1.569
O13 5.674 1.456 -1.219 0.005 -0.019 0.085
H14 -5.955 0.154 0.419 -0.001 0.006 0.003
H15 -5.953 -1.100 1.688 0.007 0.016 -0.005
H16 -5.030 0.407 1.889 0.005 0.009 0.010
H17 -3.123 0.841 0.167 0.002 0.010 0.007
H18 -3.927 0.136 -1.214 0.002 -0.001 0.007
H19 -2.102 -1.734 -1.209 0.006 0.023 0.011
H20 -0.756 0.810 -0.185 0.000 -0.006 -0.002
H21 0.269 -1.810 -1.507 -0.007 -0.006 0.001
H22 2.467 -0.965 -1.323 -0.016 0.004 0.007
H23 1.200 1.626 -0.165 0.019 -0.014 -0.004
H24 3.470 2.392 0.145 0.005 0.013 0.007
H25 4.346 -0.528 1.666 2.743 2.244 -1.862
H26 5.351 1.173 1.543 -0.124 -0.046 0.120
H27 6.195 -0.308 1.016 -0.101 -0.123 0.086